## Geometry and vibrations, calculated (gas phase, Å, at the energy minimum)

### CP(C)N([C@]12CCCCC[C@@H]1CCCC2)S(=O)(=O)[C@@H]1CS1, C15H28NO2PS2

49
CP(C)N([C@]12CCCCC[C@@H]1CCCC2)S(=O)(=O)[C@@H]1CS1 C15H28NO2PS2
H 1.10 -1.15 1.96
H -1.32 2.62 1.04
H -1.94 2.51 2.68
H 1.62 3.60 -1.14
H -2.10 -0.78 -2.02
C 0.56 3.41 -0.94
O 2.81 1.84 -0.23
C -1.55 -2.69 -1.18
H 0.99 0.32 -3.08
C -0.40 -0.06 0.86
N 0.63 0.68 0.00
C 0.46 -2.54 0.42
H -2.55 1.30 -0.87
C -0.80 0.79 2.08
H 0.10 1.15 2.57
S 2.18 0.82 0.54
H 2.77 -1.52 0.78
P 0.04 1.69 -1.32
C 3.06 -0.69 0.15
H -0.53 -4.33 -0.25
S 3.46 -1.07 -1.54
H 1.12 -3.24 0.94
C -0.80 -3.31 0.00
H -3.79 2.17 1.03
H -1.47 -3.38 0.87
H 4.87 0.49 -0.26
C -1.70 -0.45 0.07
H -3.70 0.08 -0.39
C -2.80 0.61 -0.07
H -1.30 0.13 2.79
C -1.76 1.93 1.77
C 1.15 1.34 -2.72
C -1.42 -1.17 -1.26
C -3.07 1.37 1.21
C 4.50 -0.52 -0.17
H 5.18 -1.26 0.24
H -0.51 -1.74 2.14
H 0.35 3.65 0.10
H -2.14 -1.20 0.75
H 0.85 2.02 -3.52
C 0.20 -1.38 1.40
H -0.42 -0.93 -1.61
H -3.51 0.71 1.96
H -1.17 -3.11 -2.11
H 1.00 -2.21 -0.46
O 2.22 0.89 1.97
H -2.61 -2.96 -1.13
H -0.05 4.06 -1.57
H 2.20 1.49 -2.50

Vibrational wavenumbers, cm⁻¹: 39, 66, 80, 100, 109, 126, 131, 138, 148, 169, 176, 184, 205, 218, 227, 244, 250, 266, 290, 302, 315, 322, 341, 346, 362, 369, 382, 408, 432, 467, 483, 516, 524, 546, 553, 588, 621, 660, 690, 703, 722, 754, 761, 775, 799, 835, 838, 848, 872, 881, 889, 902, 913, 926, 930, 954, 961, 972, 973, 979, 984, 1007, 1016, 1069, 1079, 1090, 1095, 1099, 1106, 1123, 1136, 1145, 1150, 1164, 1169, 1181, 1209, 1233, 1247, 1267, 1285, 1294, 1299, 1310, 1316, 1328, 1331, 1344, 1367, 1369, 1376, 1379, 1381, 1387, 1388, 1395, 1401, 1405, 1413, 1454, 1466, 1468, 1473, 1479, 1486, 1488, 1492, 1493, 1498, 1506, 1508, 1512, 1524, 2991, 3011, 3021, 3023, 3027, 3028, 3031, 3032, 3036, 3043, 3045, 3048, 3061, 3072, 3078, 3081, 3086, 3094, 3107, 3114, 3118, 3121, 3133, 3142, 3157, 3162, 3209, 3246
Zero-point energy: 11.535 eV
Entropy at 298.15 K (vibrations below 60 cm^-1 counted as 60): 628.5 J/(mol K)
Rotational constants (GHz): 0.343, 0.246, 0.204

### CP(C)N([C@H]1CC[C@H]1CN)[C@]1(Cl)C[C@H]1Br, C10H19BrClN2P

34
CP(C)N([C@H]1CC[C@H]1CN)[C@]1(Cl)C[C@H]1Br C10H19BrClN2P
C -0.60 0.60 -0.89
N -1.53 -2.22 0.27
C -1.43 -1.84 -1.14
H 0.67 -0.22 -2.48
H 3.51 -0.88 1.54
Cl 0.48 2.69 1.52
C -1.47 0.11 -2.77
H -1.51 -0.66 -3.55
H -1.59 -3.23 0.35
H 2.88 1.88 0.37
C -0.06 0.57 -2.33
H 0.33 1.51 -2.73
C -1.74 -0.36 -1.32
H -0.68 -1.94 0.75
H 2.36 0.23 2.30
C 2.87 1.15 -0.43
H -2.72 -0.15 -0.91
Br -2.65 2.17 2.52
C -0.12 1.01 1.42
H -1.04 1.59 -0.71
H 2.50 1.61 -1.35
C 2.45 -0.64 1.65
C -1.51 0.76 1.94
C -0.32 0.33 2.75
H 3.88 0.80 -0.62
H -2.18 -2.41 -1.70
H -0.45 -2.07 -1.57
H -0.08 0.92 3.62
H -2.06 -0.01 1.43
P 1.84 -0.33 -0.05
H -0.14 -0.73 2.82
N 0.25 0.29 0.27
H 1.96 -1.49 2.10
H -2.10 0.94 -3.06

Vibrational wavenumbers, cm⁻¹: 40, 46, 57, 72, 89, 114, 140, 149, 164, 188, 195, 218, 238, 243, 262, 275, 286, 287, 310, 356, 370, 424, 464, 478, 517, 618, 631, 651, 682, 718, 736, 818, 825, 828, 867, 874, 892, 913, 922, 945, 957, 962, 968, 972, 1012, 1023, 1041, 1075, 1089, 1101, 1133, 1162, 1175, 1194, 1209, 1224, 1260, 1263, 1265, 1280, 1296, 1312, 1328, 1335, 1366, 1381, 1419, 1439, 1460, 1466, 1470, 1476, 1482, 1487, 1502, 1510, 1643, 2989, 3032, 3034, 3050, 3064, 3068, 3073, 3081, 3117, 3119, 3121, 3134, 3137, 3141, 3148, 3194, 3246, 3501, 3588
Zero-point energy: 7.717 eV
Entropy at 298.15 K (vibrations below 60 cm^-1 counted as 60): 572.4 J/(mol K)
Rotational constants (GHz): 0.470, 0.288, 0.234

### CP(C)N([C@H]1CC[C@H]1CN)[C@]1(Cl)C[C@@H]1Br, C10H19BrClN2P

34
CP(C)N([C@H]1CC[C@H]1CN)[C@]1(Cl)C[C@@H]1Br C10H19BrClN2P
C -0.12 -2.07 1.91
H 1.73 -1.03 1.41
C 1.02 -1.69 0.94
H -1.27 0.15 3.22
H -0.91 -1.86 -2.54
H -2.49 -0.44 -1.12
H -0.59 -3.02 1.65
H 0.30 0.48 2.52
H -1.00 -0.89 -4.01
H 1.61 1.56 1.35
C -0.94 -0.86 1.38
Br 0.71 3.52 -0.71
C 2.27 1.35 0.52
P -0.51 0.57 -2.18
C 1.63 0.69 -0.67
N -1.38 1.54 1.68
C -2.25 0.50 -1.61
H -2.45 1.32 -0.92
Cl 2.80 -0.35 -1.60
H 1.56 -2.49 0.43
H -0.50 -1.66 -0.55
H -2.00 -1.01 1.20
H -2.89 0.61 -2.49
H -0.86 1.83 0.86
H -1.36 2.31 2.33
H 0.11 -2.06 2.97
C 2.02 2.14 -0.73
H 2.85 2.39 -1.36
H 0.58 -1.28 -3.32
C -0.46 -1.03 -3.08
H 3.29 1.10 0.77
N 0.31 0.26 -0.67
C -0.04 -0.93 0.12
C -0.77 0.36 2.27

Vibrational wavenumbers, cm⁻¹: 40, 58, 69, 89, 111, 116, 143, 153, 166, 176, 196, 209, 224, 238, 255, 268, 276, 312, 332, 359, 375, 400, 460, 477, 519, 624, 634, 648, 691, 718, 739, 811, 823, 828, 866, 872, 888, 912, 916, 934, 942, 964, 971, 990, 997, 1038, 1049, 1070, 1081, 1094, 1115, 1133, 1171, 1185, 1206, 1226, 1252, 1261, 1271, 1278, 1291, 1314, 1327, 1335, 1374, 1380, 1426, 1443, 1460, 1466, 1473, 1477, 1479, 1488, 1507, 1519, 1650, 2964, 3027, 3030, 3055, 3058, 3067, 3083, 3089, 3107, 3114, 3123, 3137, 3140, 3148, 3151, 3223, 3251, 3502, 3588
Zero-point energy: 7.717 eV
Entropy at 298.15 K (vibrations below 60 cm^-1 counted as 60): 567.3 J/(mol K)
Rotational constants (GHz): 0.434, 0.322, 0.292

### CP(C)N(C/C(=N/O)c1c(NO)ccc(C#N)c1N)[Si](C)(C)C, C14H24N5O2PSi

47
CP(C)N(C/C(=N/O)c1c(NO)ccc(C#N)c1N)[Si](C)(C)C C14H24N5O2PSi
H -3.30 3.65 -1.09
N 1.45 1.09 1.87
H 0.69 3.17 0.08
C 1.80 -2.55 2.38
P -2.30 -0.67 -0.46
N 1.92 -2.47 -1.32
C 2.13 -4.35 0.73
C 1.60 -0.28 1.64
H -2.73 2.62 -2.40
H 0.00 -0.82 -1.97
C 1.41 0.25 -0.81
H -2.19 3.22 1.81
Si -1.52 2.11 -0.29
C 1.65 -0.70 0.30
C 0.10 0.19 -1.56
H 0.17 0.88 -2.41
C -0.13 3.30 -0.63
C 1.93 -2.98 1.05
H -1.88 -1.57 -2.73
H -3.47 -2.01 -2.10
H -3.19 -0.37 -2.70
C -2.98 2.63 -1.34
O 3.40 1.17 -0.41
C -1.44 -2.19 0.08
N 2.30 -5.45 0.40
H 0.28 3.21 -1.64
H -2.19 -2.97 0.19
H 2.27 -3.41 -1.45
H -0.97 -2.02 1.05
N 2.23 1.15 -1.20
N -1.05 0.47 -0.70
H -2.88 1.60 1.72
H -3.84 1.97 -1.19
H 0.79 1.85 3.45
H 2.16 1.61 1.35
C -1.99 2.19 1.51
H -1.17 1.81 2.11
C -2.73 -1.20 -2.17
H -0.69 -2.53 -0.63
H -0.51 4.31 -0.51
C 1.86 -2.05 0.00
H 1.85 -3.29 3.17
O 1.62 1.44 3.23
H 2.35 -1.81 -1.95
H 1.60 -0.87 3.70
C 1.65 -1.21 2.68
H 3.92 1.86 -0.83

Vibrational wavenumbers, cm⁻¹: 27, 43, 52, 53, 67, 78, 91, 103, 115, 121, 132, 141, 145, 158, 169, 176, 183, 188, 200, 200, 215, 231, 234, 240, 250, 253, 278, 283, 299, 326, 345, 352, 370, 374, 385, 396, 403, 458, 467, 482, 501, 543, 556, 598, 610, 634, 654, 662, 673, 679, 691, 694, 696, 707, 714, 734, 767, 772, 790, 826, 829, 839, 858, 865, 867, 870, 870, 878, 917, 950, 966, 970, 1018, 1055, 1086, 1121, 1137, 1184, 1207, 1273, 1279, 1284, 1285, 1293, 1312, 1313, 1326, 1338, 1346, 1368, 1388, 1403, 1452, 1456, 1460, 1460, 1464, 1465, 1470, 1472, 1474, 1477, 1480, 1494, 1506, 1529, 1629, 1650, 1673, 1693, 2265, 3020, 3022, 3024, 3027, 3032, 3036, 3090, 3100, 3106, 3109, 3110, 3110, 3111, 3122, 3125, 3126, 3134, 3204, 3247, 3495, 3549, 3654, 3807, 3828
Zero-point energy: 10.231 eV
Entropy at 298.15 K (vibrations below 60 cm^-1 counted as 60): 746.8 J/(mol K)
Rotational constants (GHz): 0.310, 0.189, 0.157